Reaction energies (calculated, gas phase, 298.15 K, machine-learned potential, ±0.6 kcal/mol):

reaction	type	reaction enthalpy (kcal/mol)
C#CCC1CC=CCC1C=CC#N -> C#CCC=CC=CC#N + C=CC=C	reverse of the Diels-Alder reaction with 1,3-butadiene	36.7
C#CCC=CCC(Br)C#N -> C#CCC=CC=CC#N + Br	reverse of the addition of hydrogen bromide to the C=C bond	5.5
C#C + CCC=CC=CC#N -> C#CCC=CC=CC#N + C	reverse of the exchange of groups with methane	-6.0
C#CCC=CCCC#N -> C#CCC=CC=CC#N + [H][H]	reverse of the hydrogenation of the C=C bond	23.6
COCCO + O[N+](=O)[O-] -> COCCO[N+](=O)[O-] + O	reverse of the hydrolysis of the nitrate	-3.5
O=[N+]([O-])OCCOCCl + Cl -> COCCO[N+](=O)[O-] + ClCl	reverse of the chlorination of a saturated carbon	32.1
CCOC + CO[N+](=O)[O-] -> COCCO[N+](=O)[O-] + C	reverse of the exchange of groups with methane	-3.4
CCO[N+](=O)[O-] + COC -> COCCO[N+](=O)[O-] + C	reverse of the exchange of groups with methane	-3.5
CCC#N + O=CF -> N#CCC(=O)F + C	reverse of the exchange of groups with methane	-2.6
NC(=O)CC(=O)F -> N#CCC(=O)F + O	reverse of the addition of water to the C≡N bond	23.4
N#CC(Cl)C(=O)F + Cl -> N#CCC(=O)F + ClCl	reverse of the chlorination of a saturated carbon	18.2
C#N + CCC(=O)F -> N#CCC(=O)F + C	reverse of the exchange of groups with methane	-1.2
CC1CC(Cl)CN1 + Cl -> CC1CCCN1 + ClCl	reverse of the chlorination of a saturated carbon	31.6
CC1(Cl)CCCN1 + Cl -> CC1CCCN1 + ClCl	reverse of the chlorination of a saturated carbon	38.8
COC1NC1C(C)C -> C=C(C)C1NC1OC + [H][H]	reverse of the hydrogenation of the C=C bond	28.6
C=C(C)C1(Cl)NC1OC + Cl -> C=C(C)C1NC1OC + ClCl	reverse of the chlorination of a saturated carbon	30.5
COC1NC1C(C)CBr -> C=C(C)C1NC1OC + Br	reverse of the addition of hydrogen bromide to the C=C bond	15.0
COC1NC1C(C)(C)O -> C=C(C)C1NC1OC + O	reverse of the addition of water to the C=C bond	15.5
CC(=O)OC(Cl)C#CCO + Cl -> CC(=O)OCC#CCO + ClCl	reverse of the chlorination of a saturated carbon	26.5
CC(=O)O + OCC#CCO -> CC(=O)OCC#CCO + O	reverse of the hydrolysis of the C(=O)-O bond	-3.4
O=C(CCl)OCC#CCO + Cl -> CC(=O)OCC#CCO + ClCl	reverse of the chlorination of a saturated carbon	22.6
CC + O=COCC#CCO -> CC(=O)OCC#CCO + C	reverse of the exchange of groups with methane	-10.2
C=CCCC + CCCS -> C=CCCCCCS + C	reverse of the exchange of groups with methane	-2.7
SCCCCCCCBr -> C=CCCCCCS + Br	reverse of the addition of hydrogen bromide to the C=C bond	17.0
SCCCCCC(Br)CBr -> C=CCCCCCS + BrBr	reverse of the addition of bromine to the C=C bond	29.5
OCCCCCCCS -> C=CCCCCCS + O	reverse of the addition of water to the C=C bond	7.5
ONC(Cl)c1nnno1 + Cl -> ONCc1nnno1 + ClCl	reverse of the chlorination of a saturated carbon	26.9
CNO + Cc1nnno1 -> ONCc1nnno1 + C	reverse of the exchange of groups with methane	-0.9